**Reaction enthalpies from bond strengths (calculated, isolated molecules, 298.15 K, bond dissociation enthalpies in kcal/mol, ±0.5 kcal/mol)**

O=CC(S)c1ccoc1 + water, O -> O=C(O)C(S)c1ccoc1 + hydrogen, [H][H]: ΔH -3.9 kcal/mol
  broken: C-H in O=CC(S)c1ccoc1 90.7, O-H in water, O 118.6
  formed: C-O in O=C(O)C(S)c1ccoc1 109.1, H-H in hydrogen, [H][H] 104.1